Enthalpies of isomers of C7H9NO2 (computed, isolated molecules, 298.15 K, machine-learned potential, ±0.5 kcal/mol)

isomer: relative enthalpy (kcal/mol)
- C=CO[C@H](C#N)/C=C/CO: 54.9
- C=CO[C@H](O)/C=C/CC#N: 42.5
- C#CC/C=N/CCC(=O)O: 41.8
- CC(=O)CCC#CC(N)=O: 28.9
- NC[C@H](C=O)c1ccco1: 27.0
- CC(=O)[C@H]1CO[C@H](C#N)C1: 20.1
- CC[C@H]1C[C@H](C#N)OC1=O: 3.5
- O=c1cc(CCO)cc[nH]1: 0.0